**Bonds broken and formed (calculated, gas phase, 298.15 K, bond dissociation enthalpies in kJ/mol, from a machine-learned potential, ±2 kJ/mol)**

NCc1nc(C(=O)O)cs1 + bromine (BrBr) → NCc1nc(Br)cs1 + O=C(O)Br
Broken: C-C in NCc1nc(C(=O)O)cs1 456, Br-Br in bromine (BrBr) 192
Formed: C-Br in NCc1nc(Br)cs1 343, C-Br in O=C(O)Br 288
ΔH = 648 - 631 = 17 kJ/mol

NCc1nc(C=O)cs1 + hydrogen peroxide (OO) → formic acid (O=CO) + NCc1nc(O)cs1
Broken: C-C in NCc1nc(C=O)cs1 420, O-O in hydrogen peroxide (OO) 210
Formed: C-O in formic acid (O=CO) 457, C-O in NCc1nc(O)cs1 481
ΔH = 630 - 938 = -308 kJ/mol

NCc1nc(Cc2ccccc2)cs1 + hydrogen sulfide (S) → NCS + c1ccc(Cc2cscn2)cc1
Broken: C-C in NCc1nc(Cc2ccccc2)cs1 400, S-H in hydrogen sulfide (S) 380
Formed: C-S in NCS 289, C-H in c1ccc(Cc2cscn2)cc1 462
ΔH = 780 - 751 = 29 kJ/mol

NCc1nc(Cl)cs1 + hydrogen bromide (Br) → NCBr + Clc1cscn1
Broken: C-C in NCc1nc(Cl)cs1 408, Br-H in hydrogen bromide (Br) 365
Formed: C-Br in NCBr 285, C-H in Clc1cscn1 470
ΔH = 773 - 755 = 18 kJ/mol

Nc1csc(Br)n1 + hydrogen chloride (Cl) → Nc1nc(Br)sc1Cl + hydrogen ([H][H])
Broken: C-H in Nc1csc(Br)n1 477, Cl-H in hydrogen chloride (Cl) 431
Formed: C-Cl in Nc1nc(Br)sc1Cl 394, H-H in hydrogen ([H][H]) 435
ΔH = 908 - 829 = 79 kJ/mol

Nc1csc(C=O)n1 + methane (C) → Cc1csc(C=O)n1 + ammonia (N)
Broken: C-N in Nc1csc(C=O)n1 451, C-H in methane (C) 438
Formed: C-C in Cc1csc(C=O)n1 450, N-H in ammonia (N) 449
ΔH = 889 - 899 = -10 kJ/mol

Nc1csc(F)n1 + methane (C) → Cc1sc(F)nc1N + hydrogen ([H][H])
Broken: C-H in Nc1csc(F)n1 477, C-H in methane (C) 438
Formed: C-C in Cc1sc(F)nc1N 436, H-H in hydrogen ([H][H]) 435
ΔH = 915 - 871 = 44 kJ/mol